Computed geometry and vibrations (gas phase, Å, at the energy minimum):

**O=C(Nc1cncc(/C=N\O)n1)c1ccsn1, C9H7N5O2S**

Frequencies (harmonic, cm-1): 25, 36, 50, 65, 81, 156, 164, 179, 223, 246, 253, 316, 397, 400, 470, 473, 488, 518, 529, 608, 619, 665, 672, 697, 701, 752, 770, 806, 829, 839, 868, 882, 908, 922, 932, 933, 962, 971, 1001, 1026, 1078, 1154, 1188, 1220, 1270, 1296, 1319, 1336, 1371, 1387, 1435, 1461, 1467, 1524, 1570, 1596, 1614, 1696, 1753, 3196, 3244, 3245, 3260, 3265, 3567, 3838
Zero-point energy: 4.512 eV
Entropy at 298.15 K (vibrations below 60 cm^-1 counted as 60): 510.5 J/(mol K)
Rotational constants (GHz): 1.234, 0.165, 0.145

24
C9H7N5O2S
O -0.86 -0.91 -2.46
C -1.36 -0.81 -1.36
N -0.75 -0.32 -0.25
C 0.55 0.17 -0.13
C 1.47 0.23 -1.19
N 2.69 0.71 -0.98
C 3.01 1.13 0.24
C 2.09 1.07 1.29
C 2.31 1.50 2.68
N 3.34 1.98 3.28
O 4.44 2.12 2.45
N 0.86 0.59 1.09
C -2.77 -1.25 -1.11
C -3.60 -1.79 -2.12
C -4.82 -2.10 -1.59
S -4.83 -1.69 0.06
N -3.30 -1.13 0.10
H -1.29 -0.30 0.60
H 1.21 -0.11 -2.17
H 4.00 1.52 0.39
H 1.45 1.38 3.33
H 5.10 2.48 3.05
H -3.29 -1.94 -3.14
H -5.68 -2.52 -2.08

**CO/C=C/C=N/C(C)C, C7H13NO**

Frequencies (harmonic, cm-1): 46, 71, 100, 146, 220, 230, 238, 257, 271, 308, 373, 398, 478, 486, 540, 664, 844, 860, 933, 958, 965, 966, 989, 996, 1152, 1167, 1183, 1184, 1205, 1224, 1258, 1287, 1345, 1363, 1366, 1400, 1411, 1420, 1477, 1488, 1494, 1502, 1504, 1515, 1517, 1675, 1705, 2955, 2991, 3031, 3037, 3040, 3102, 3117, 3120, 3121, 3125, 3166, 3193, 3219
Zero-point energy: 5.232 eV
Entropy at 298.15 K (vibrations below 60 cm^-1 counted as 60): 423.6 J/(mol K)
Rotational constants (GHz): 5.138, 0.517, 0.511

22
C7H13NO
C 1.92 0.27 -3.82
O 0.56 -0.12 -3.87
C -0.07 -0.21 -2.69
C 0.43 0.01 -1.47
C -0.41 -0.14 -0.30
N 0.03 0.06 0.88
C -0.91 -0.12 1.98
C -0.38 -1.20 2.90
C -1.05 1.21 2.72
H 2.27 0.30 -4.84
H 2.51 -0.45 -3.24
H 2.02 1.26 -3.36
H -1.10 -0.51 -2.83
H 1.46 0.31 -1.30
H -1.45 -0.44 -0.48
H -1.89 -0.42 1.60
H -1.04 -1.34 3.75
H 0.61 -0.92 3.28
H -0.28 -2.15 2.38
H -1.44 1.98 2.06
H -0.07 1.54 3.07
H -1.71 1.10 3.57

**CO/C=C/C=N\C(C)C, C7H13NO**

Frequencies (harmonic, cm-1): 45, 75, 100, 147, 228, 235, 254, 268, 285, 314, 370, 383, 431, 580, 617, 677, 826, 838, 930, 940, 954, 967, 983, 988, 1138, 1162, 1166, 1184, 1198, 1218, 1261, 1303, 1343, 1358, 1389, 1402, 1415, 1430, 1476, 1488, 1494, 1502, 1504, 1514, 1516, 1664, 1691, 2994, 3030, 3033, 3038, 3087, 3101, 3113, 3114, 3119, 3126, 3169, 3190, 3228
Zero-point energy: 5.244 eV
Entropy at 298.15 K (vibrations below 60 cm^-1 counted as 60): 420.7 J/(mol K)
Rotational constants (GHz): 3.483, 0.673, 0.621

22
C7H13NO
C -1.75 -1.65 2.63
O -0.64 -1.11 3.32
C 0.21 -0.37 2.58
C 0.13 -0.09 1.27
C 1.18 0.72 0.67
N 1.30 1.12 -0.53
C 0.28 0.75 -1.51
C 0.23 1.84 -2.57
C 0.65 -0.60 -2.12
H -2.32 -2.21 3.37
H -1.42 -2.32 1.83
H -2.37 -0.86 2.21
H 1.03 -0.01 3.19
H -0.68 -0.46 0.67
H 1.98 1.02 1.36
H -0.70 0.68 -1.04
H -0.02 2.80 -2.12
H -0.52 1.60 -3.33
H 1.20 1.93 -3.05
H 0.65 -1.38 -1.37
H -0.06 -0.87 -2.91
H 1.65 -0.54 -2.56

**CO/C=C\C=N/C(C)C, C7H13NO**

Frequencies (harmonic, cm-1): 34, 44, 67, 115, 167, 189, 228, 246, 267, 334, 372, 403, 434, 582, 607, 747, 777, 822, 931, 938, 947, 963, 969, 978, 1125, 1155, 1166, 1168, 1185, 1202, 1230, 1300, 1343, 1381, 1393, 1405, 1416, 1448, 1488, 1492, 1494, 1502, 1507, 1513, 1516, 1655, 1694, 3002, 3030, 3034, 3038, 3101, 3114, 3116, 3119, 3125, 3135, 3150, 3166, 3224
Zero-point energy: 5.225 eV
Entropy at 298.15 K (vibrations below 60 cm^-1 counted as 60): 432.2 J/(mol K)
Rotational constants (GHz): 5.270, 0.585, 0.564

22
C7H13NO
C 1.56 0.69 -4.03
O 1.00 0.89 -2.74
C 1.24 -0.12 -1.87
C 0.68 -0.18 -0.65
C -0.27 0.82 -0.18
N -0.88 0.87 0.95
C -0.63 -0.17 1.94
C -0.82 0.43 3.32
C -1.61 -1.32 1.70
H 1.35 1.58 -4.60
H 1.11 -0.18 -4.52
H 2.64 0.55 -3.96
H 1.93 -0.88 -2.21
H 0.95 -1.02 -0.04
H -0.50 1.62 -0.88
H 0.39 -0.56 1.87
H -0.13 1.26 3.47
H -1.84 0.81 3.42
H -0.64 -0.31 4.09
H -1.50 -2.08 2.47
H -1.44 -1.77 0.73
H -2.63 -0.94 1.73

**CO/C=C\C=N\C(C)C, C7H13NO**

Frequencies (harmonic, cm-1): 29, 37, 87, 111, 171, 181, 218, 223, 274, 295, 372, 416, 476, 516, 535, 720, 784, 863, 933, 941, 957, 966, 986, 992, 1143, 1152, 1162, 1185, 1188, 1206, 1227, 1291, 1340, 1363, 1387, 1400, 1415, 1445, 1488, 1491, 1494, 1501, 1507, 1513, 1517, 1668, 1709, 2959, 3027, 3036, 3038, 3040, 3098, 3116, 3120, 3120, 3124, 3157, 3163, 3219
Zero-point energy: 5.213 eV
Entropy at 298.15 K (vibrations below 60 cm^-1 counted as 60): 433.7 J/(mol K)
Rotational constants (GHz): 4.431, 0.546, 0.543

22
C7H13NO
C 0.35 -0.20 4.34
O 0.23 -0.20 2.93
C 1.37 0.12 2.28
C 1.42 0.25 0.95
C 0.29 0.05 0.07
N 0.40 0.17 -1.20
C -0.80 -0.05 -1.99
C -1.12 1.23 -2.76
C -0.54 -1.21 -2.94
H -0.61 -0.51 4.74
H 1.12 -0.90 4.67
H 0.59 0.80 4.71
H 2.24 0.28 2.90
H 2.37 0.50 0.49
H -0.67 -0.20 0.54
H -1.65 -0.30 -1.34
H -0.27 1.50 -3.39
H -1.31 2.05 -2.07
H -2.00 1.09 -3.38
H 0.32 -0.98 -3.58
H -1.41 -1.38 -3.57
H -0.32 -2.12 -2.39

**CC=C=COC, C5H8O**

Frequencies (harmonic, cm-1): 101, 129, 152, 200, 215, 345, 394, 504, 671, 773, 887, 897, 967, 1061, 1096, 1127, 1185, 1207, 1249, 1344, 1409, 1447, 1484, 1492, 1494, 1509, 1514, 2020, 3023, 3035, 3089, 3098, 3118, 3140, 3160, 3205
Zero-point energy: 3.207 eV
Entropy at 298.15 K (vibrations below 60 cm^-1 counted as 60): 349.6 J/(mol K)
Rotational constants (GHz): 8.447, 1.834, 1.645

14
C5H8O
C -1.57 1.25 -1.21
C -1.14 0.87 0.18
C 0.10 0.61 0.53
C 1.35 0.40 0.87
O 2.00 -0.80 0.85
C 1.21 -1.89 0.41
H -0.72 1.25 -1.89
H -2.32 0.56 -1.58
H -2.02 2.25 -1.21
H -1.92 0.82 0.94
H 1.99 1.19 1.21
H 1.84 -2.77 0.45
H 0.34 -2.02 1.06
H 0.86 -1.72 -0.61